One bond to hydrogen stretched or pressed, computed positions (Å) and forces (eV/Å, ±0.009). Atoms in the order of the SMILES, hydrogens last

| molecule | bond | relaxed length (Å) | length (Å) | force on H, away from its neighbour (eV/Å) | energy above the relaxed shape (eV) |
| --- | --- | --- | --- | --- | --- |
| OB(O)[C@@H]1C=C(c2ccncc2)C1 | C5–H17 | 1.081 | 1.298 | -4.119 | 0.546 |
| C/N=C(\O)C[N+](=O)[O-] | C1–H9 | 1.090 | 1.199 | -2.606 | 0.158 |

OB(O)[C@@H]1C=C(c2ccncc2)C1

{"atoms": ["O", "B", "O", "C", "C", "C", "C", "C", "C", "N", "C", "C", "C", "H", "H", "H", "H", "H", "H", "H", "H", "H", "H"],
 "positions": [[-1.028, -1.802, -2.783], [0.261, -2.08, -2.45], [0.757, -3.307, -2.8], [1.097, -1.017, -1.642], [0.936, -1.135, -0.13], [0.364, 0.077, 0.006], [-0.175, 0.836, 1.123], [-0.203, 0.327, 2.424], [-0.728, 1.106, 3.442], [-1.22, 2.338, 3.263], [-1.192, 2.818, 2.019], [-0.688, 2.116, 0.929], [0.469, 0.407, -1.467], [-1.449, -2.544, -3.222], [1.669, -3.434, -2.543], [2.142, -0.992, -1.965], [1.226, -2.089, 0.701], [0.177, -0.662, 2.639], [-0.756, 0.729, 4.456], [-1.593, 3.814, 1.884], [-0.695, 2.562, -0.056], [-0.476, 0.552, -1.987], [1.153, 1.221, -1.705]],
 "forces": [[0.018, 0.001, -0.002], [-0.041, -0.039, -0.002], [0.027, 0.022, 0.011], [0.079, -0.114, -0.071], [0.871, -2.776, 2.332], [-0.047, -0.023, 0.265], [-0.002, 0.013, -0.001], [0.007, -0.035, 0.014], [0.004, 0.017, -0.008], [-0.006, 0.015, 0.003], [0.008, -0.035, -0.009], [-0.008, 0.024, 0.013], [0.077, -0.082, 0.049], [0.002, 0.005, 0.001], [-0.018, -0.003, -0.002], [-0.008, -0.003, 0.01], [-0.938, 3.041, -2.616], [0.002, 0.004, -0.008], [-0.002, -0.001, -0.005], [-0.003, 0.009, 0.001], [-0.001, 0.002, -0.004], [-0.02, -0.022, 0.012], [0.0, -0.023, 0.016]]}

C/N=C(\O)C[N+](=O)[O-]

{"atoms": ["C", "N", "C", "O", "C", "N", "O", "O", "H", "H", "H", "H", "H", "H"],
 "positions": [[-0.42, 0.16, 2.399], [-0.645, -0.476, 1.107], [0.096, -0.097, 0.159], [1.059, 0.841, 0.278], [-0.034, -0.804, -1.166], [-0.085, 0.146, -2.321], [0.847, 0.946, -2.418], [-1.012, 0.063, -3.096], [-0.523, 1.352, 2.319], [0.581, -0.061, 2.771], [-1.152, -0.217, 3.106], [1.379, 1.067, -0.608], [-0.942, -1.39, -1.183], [0.844, -1.422, -1.353]],
 "forces": [[-0.232, 2.288, -0.258], [-0.028, 0.094, 0.127], [0.086, 0.05, -0.035], [-0.042, -0.036, 0.007], [0.03, -0.021, -0.001], [-0.009, 0.007, 0.002], [-0.007, 0.003, -0.006], [0.008, -0.005, 0.009], [0.233, -2.588, 0.207], [0.009, 0.101, -0.013], [-0.025, 0.097, -0.021], [0.006, 0.005, -0.016], [-0.006, 0.0, -0.005], [-0.023, 0.007, 0.005]]}